Acidities (calculated, gas phase, 298.15 K, ±0.5 kcal/mol)

CC(=O)CC=CS

ion formed: atom | deprotonation enthalpy (kcal/mol)
CC(=O)CC=C[S-]: S | 334.5
CC(=O)[CH-]C=CS: C | 346.9

CC(=O)CC=CS(C)(=O)=O

CC(=O)[CH-]C=CS(C)(=O)=O: C | 332.7
[CH2-]C(=O)CC=CS(C)(=O)=O: C | 353.4
[CH2-]S(=O)(=O)C=CCC(C)=O: C | 359.2

CC(=O)NC=CC(=O)O

CC(=O)[N-]C=CC(=O)O: N | 333.5
CC(=O)NC=CC(=O)[O-]: O | 334.2
[CH2-]C(=O)NC=CC(=O)O: C | 359.1

CC(=O)NC=CC(=O)OO

CC(=O)[N-]C=CC(=O)OO: N | 337.0
CC(=O)NC=CC(=O)O[O-]: O | 348.4
[CH2-]C(=O)NC=CC(=O)OO: C | 351.7